## Calculated geometry and vibrations (isolated molecules, Å, at the energy minimum)

### NC(=O)[C@@H]1CC[C@H]2CCNCC[C@H]21, C10H18N2O

31
C10H18N2O
H -1.67 -0.27 -1.53
H -1.81 -0.52 0.20
H 2.33 1.16 1.86
C 0.14 0.13 -0.49
C -0.95 -2.16 -0.86
H 0.96 3.18 0.75
N -0.83 -2.88 0.40
C 1.10 2.18 0.35
H -0.40 -0.99 2.12
C -1.15 -0.67 -0.65
H 0.61 1.25 2.23
C 0.43 -2.68 1.10
H -1.83 -2.57 -1.37
C -0.37 2.29 -1.71
C 1.06 -0.22 0.71
H 1.30 -2.88 0.46
H -1.72 3.43 -2.72
C -0.14 1.64 -0.36
H 0.46 -3.41 1.92
H 0.72 0.01 -1.41
N -1.53 2.99 -1.84
H 2.01 -0.59 0.30
O 0.43 2.20 -2.62
H -2.21 3.03 -1.10
C 0.56 -1.28 1.69
H 1.28 -1.32 2.51
H -0.95 -3.87 0.23
C 1.33 1.12 1.42
H -1.02 1.79 0.28
H -0.08 -2.32 -1.52
H 1.92 2.20 -0.36

Frequencies (harmonic, cm-1): 24, 27, 110, 128, 153, 163, 225, 244, 306, 323, 330, 362, 401, 434, 511, 538, 549, 589, 592, 639, 714, 767, 796, 857, 869, 880, 900, 923, 968, 990, 999, 1016, 1041, 1049, 1066, 1091, 1097, 1114, 1130, 1165, 1195, 1197, 1209, 1230, 1244, 1268, 1275, 1291, 1310, 1333, 1336, 1343, 1350, 1366, 1370, 1379, 1394, 1407, 1433, 1439, 1475, 1490, 1494, 1497, 1507, 1508, 1509, 1624, 1760, 2929, 2935, 3011, 3017, 3019, 3022, 3026, 3047, 3052, 3066, 3073, 3074, 3077, 3094, 3108, 3534, 3609, 3754
Zero-point energy: 734 kJ/mol
Entropy at 298.15 K (vibrations below 60 cm^-1 counted as 60): 459.1 J/(mol K)
Rotational constants (GHz): 1.357, 0.545, 0.434

### NC(=O)[C@@H]1CC[C@H]2CCSC[C@@]2(C(=O)Nc2cnncn2)NC1, C14H20N6O2S

43
C14H20N6O2S
H 1.24 -1.50 -1.87
N 1.27 -0.68 1.85
H -1.97 0.74 -3.60
O 0.99 1.43 1.05
H -0.73 1.74 -0.37
C 3.25 0.62 2.60
N 4.69 -0.40 4.07
N 4.35 0.66 3.33
H -2.69 -0.34 -1.38
H -2.56 -1.17 0.98
C -1.62 -0.95 1.47
H -3.42 0.99 0.78
C -1.47 0.97 -0.16
N 0.46 -1.05 -5.12
N 2.76 -1.59 3.31
H -2.99 1.37 -1.59
C -1.32 0.69 -2.72
H 0.82 -1.56 2.03
C -2.50 1.57 0.82
H -2.75 2.57 0.46
C -0.36 -0.49 -2.90
H -1.19 -1.90 1.78
C 2.43 -0.53 2.59
C -2.03 1.66 2.26
S -1.87 0.00 2.99
H 0.10 -2.01 -0.11
H -0.93 -1.40 -3.08
H 4.19 -2.30 4.62
C 0.49 -0.73 -1.65
C -2.19 0.63 -1.47
H -1.09 2.19 2.33
C 0.56 -0.20 -4.07
H -0.73 1.61 -2.71
H -0.24 -1.77 -5.16
N -0.34 -1.21 -0.55
H 1.03 -0.87 -5.93
H -2.77 2.19 2.87
H 3.00 1.50 2.02
C 3.89 -1.46 4.02
H 1.04 0.18 -1.40
O 1.35 0.72 -4.05
C 0.57 0.29 1.17
C -0.71 -0.23 0.47

Frequencies (harmonic, cm-1): 10, 20, 23, 49, 64, 79, 95, 127, 136, 154, 171, 182, 204, 223, 233, 250, 263, 282, 314, 346, 349, 360, 379, 391, 428, 452, 483, 490, 520, 534, 551, 588, 595, 620, 636, 645, 675, 689, 707, 756, 769, 788, 803, 814, 842, 855, 888, 896, 910, 923, 936, 945, 988, 989, 991, 1014, 1036, 1041, 1054, 1062, 1077, 1085, 1096, 1129, 1133, 1156, 1157, 1169, 1174, 1198, 1221, 1243, 1252, 1265, 1271, 1281, 1290, 1319, 1326, 1328, 1340, 1358, 1365, 1382, 1388, 1393, 1399, 1409, 1434, 1473, 1480, 1485, 1488, 1495, 1497, 1503, 1509, 1518, 1578, 1616, 1626, 1759, 1762, 3023, 3026, 3027, 3031, 3038, 3043, 3063, 3067, 3073, 3080, 3085, 3088, 3096, 3125, 3206, 3258, 3545, 3604, 3608, 3753
Zero-point energy: 926 kJ/mol
Entropy at 298.15 K (vibrations below 60 cm^-1 counted as 60): 631.3 J/(mol K)
Rotational constants (GHz): 0.324, 0.163, 0.123

### NC(=O)[C@@H]1CC[C@@H]2NCC[C@@H]2CCS1, C10H18N2OS

32
C10H18N2OS
C -2.02 0.31 0.75
H 1.51 -2.12 -0.72
H -0.39 1.48 1.52
H 1.27 -2.60 0.95
S -1.49 -1.31 1.36
H 0.80 2.46 -2.19
H 2.56 -0.59 0.92
C -0.97 1.39 0.59
H -0.53 0.65 -1.39
C 1.00 -1.84 0.21
H -0.79 -1.31 -0.89
N 2.14 1.82 0.21
H 2.17 1.78 1.22
H -2.71 -3.23 0.45
H 1.00 -0.23 1.63
H -1.51 2.34 0.48
H 2.19 3.73 -0.72
N -2.14 -3.77 -0.17
C 1.50 -0.49 0.69
H -2.38 -4.71 -0.42
O -0.08 -4.05 -1.07
C -0.51 -1.93 -0.04
H -2.77 0.62 1.48
C 1.48 3.06 -0.23
H -0.45 3.30 -1.26
H 1.81 0.35 -1.24
C 1.37 0.67 -0.29
H 1.04 3.60 0.62
C -0.88 -3.36 -0.45
C 0.38 2.60 -1.19
C -0.03 1.24 -0.62
H -2.55 0.16 -0.20

Frequencies (harmonic, cm-1): 25, 67, 88, 100, 156, 191, 206, 222, 242, 287, 316, 332, 358, 374, 422, 444, 487, 500, 536, 619, 624, 670, 692, 696, 735, 755, 799, 827, 871, 894, 917, 932, 940, 967, 999, 1008, 1042, 1062, 1079, 1103, 1108, 1120, 1126, 1154, 1177, 1185, 1205, 1229, 1239, 1256, 1259, 1296, 1308, 1321, 1328, 1343, 1350, 1360, 1369, 1380, 1390, 1406, 1421, 1463, 1466, 1481, 1487, 1499, 1502, 1533, 1604, 1756, 2991, 3017, 3026, 3032, 3038, 3045, 3049, 3057, 3067, 3073, 3077, 3078, 3095, 3103, 3108, 3541, 3585, 3727
Zero-point energy: 738 kJ/mol
Entropy at 298.15 K (vibrations below 60 cm^-1 counted as 60): 482.1 J/(mol K)
Rotational constants (GHz): 1.170, 0.384, 0.334

### NC(=O)[C@@H]1CC[C@H]2NCC[C@@H]2CCS1, C10H18N2OS

32
C10H18N2OS
C -0.80 0.30 -1.95
N 0.40 2.22 0.86
O 0.61 -3.13 2.78
H 1.09 -0.12 2.04
C 0.14 -2.39 0.57
H 1.27 0.67 -1.53
C -0.15 -2.50 2.07
H 0.18 -1.64 -2.17
C 1.34 -1.47 0.38
H -0.05 4.14 0.09
N -1.22 -1.83 2.55
H 0.44 -3.39 0.27
C -0.31 3.09 -0.08
H 2.22 0.43 0.82
H 0.04 2.31 1.81
C 0.20 2.56 -1.41
C -0.80 -1.23 -1.91
H -0.45 2.81 -2.24
H -0.80 0.49 0.59
H -1.40 2.98 -0.02
C 1.25 -0.06 0.96
S -1.38 -2.00 -0.38
H 1.59 -1.42 -0.68
C 0.21 0.86 0.35
H 1.19 2.97 -1.61
H -0.71 0.58 -3.01
C 0.30 1.03 -1.18
H -1.44 -1.94 3.53
H -1.49 -1.60 -2.66
H -1.88 -1.40 1.93
H 2.18 -1.98 0.86
H -1.77 0.66 -1.61

Frequencies (harmonic, cm-1): 36, 61, 95, 114, 152, 202, 218, 247, 255, 287, 324, 328, 358, 368, 413, 447, 478, 508, 536, 572, 636, 642, 671, 716, 754, 780, 811, 845, 851, 893, 921, 924, 949, 982, 994, 1025, 1043, 1067, 1079, 1097, 1111, 1122, 1140, 1150, 1167, 1196, 1223, 1242, 1250, 1260, 1291, 1300, 1305, 1317, 1327, 1334, 1354, 1363, 1372, 1390, 1396, 1409, 1419, 1449, 1461, 1480, 1492, 1496, 1497, 1524, 1611, 1758, 2952, 2981, 3012, 3030, 3032, 3052, 3054, 3062, 3066, 3076, 3083, 3094, 3096, 3109, 3114, 3530, 3580, 3723
Zero-point energy: 739 kJ/mol
Entropy at 298.15 K (vibrations below 60 cm^-1 counted as 60): 479.1 J/(mol K)
Rotational constants (GHz): 0.988, 0.454, 0.374

### NC(=O)[C@@H]1CC[C@H]2NCC[C@H]2CCS1, C10H18N2OS

32
C10H18N2OS
C -0.82 -1.09 0.62
C 0.12 0.95 -1.86
H 0.90 -1.49 -0.64
N -0.21 2.88 -3.35
O 0.39 0.89 -4.23
H -0.16 -0.91 -2.83
H 1.70 0.12 0.40
H -0.77 0.46 2.11
H -0.18 3.31 -4.26
H -0.56 -2.36 -1.04
H 1.33 -1.71 2.42
H 0.31 2.62 1.46
C 0.71 2.02 0.64
H -0.41 -3.07 0.92
S -0.63 1.99 -0.57
H -0.51 -3.17 3.17
N -1.06 -2.39 1.30
H -0.44 3.41 -2.53
H -1.61 -1.79 3.23
C -0.51 -0.45 -1.91
H 1.56 2.56 0.22
C -0.74 -2.21 2.71
H 0.57 -0.73 3.69
H -1.59 -0.34 -1.99
H 1.18 0.86 -1.62
H 1.82 0.82 1.99
C 0.10 1.57 -3.26
H -1.79 -0.62 0.44
C -0.18 -1.38 -0.74
C 0.40 -1.21 2.72
C -0.04 -0.21 1.65
C 1.12 0.65 1.16

Frequencies (harmonic, cm-1): 29, 50, 75, 108, 179, 195, 220, 234, 254, 302, 313, 326, 352, 379, 417, 440, 480, 494, 541, 583, 636, 671, 684, 710, 746, 771, 797, 812, 869, 904, 926, 936, 955, 968, 1002, 1012, 1029, 1059, 1074, 1099, 1109, 1121, 1138, 1148, 1164, 1188, 1225, 1236, 1238, 1257, 1285, 1297, 1312, 1315, 1323, 1347, 1351, 1361, 1372, 1378, 1398, 1403, 1414, 1470, 1478, 1484, 1491, 1495, 1506, 1512, 1602, 1751, 3011, 3018, 3022, 3027, 3032, 3033, 3046, 3050, 3052, 3063, 3076, 3091, 3101, 3101, 3109, 3499, 3587, 3732
Zero-point energy: 738 kJ/mol
Entropy at 298.15 K (vibrations below 60 cm^-1 counted as 60): 481.3 J/(mol K)
Rotational constants (GHz): 1.265, 0.371, 0.315

### NC(=O)[C@@H]1CC[C@@H]2O[C@@H](Cl)S[C@H]21, C7H10ClNO2S

22
C7H10ClNO2S
C 2.90 -0.40 -0.38
C 0.77 -0.39 -1.10
H -0.64 2.16 2.26
N -1.36 1.49 2.46
C -1.57 -0.22 -0.87
H 0.92 0.62 -1.52
H -0.64 1.56 0.05
H 3.68 -1.08 -0.05
Cl 3.76 0.89 -1.31
H -0.59 -0.88 -2.74
H 0.25 -1.26 0.77
H -0.52 -2.07 -1.43
C -1.61 0.46 1.62
C -0.85 0.52 0.31
H -2.32 -0.89 -0.45
C -0.49 -1.00 -1.66
H -2.09 0.50 -1.50
H -1.72 1.43 3.40
S 2.00 0.35 1.05
O -2.36 -0.46 1.90
C 0.46 -0.26 0.37
O 2.01 -1.09 -1.18

Frequencies (harmonic, cm-1): 30, 55, 71, 121, 157, 240, 257, 282, 311, 348, 354, 415, 481, 530, 560, 584, 604, 628, 710, 733, 766, 776, 871, 902, 944, 954, 1014, 1059, 1068, 1098, 1109, 1121, 1161, 1179, 1215, 1216, 1247, 1275, 1288, 1300, 1329, 1337, 1346, 1380, 1421, 1435, 1496, 1519, 1631, 1771, 3010, 3051, 3065, 3076, 3084, 3129, 3145, 3166, 3599, 3736
Zero-point energy: 453 kJ/mol
Entropy at 298.15 K (vibrations below 60 cm^-1 counted as 60): 449.1 J/(mol K)
Rotational constants (GHz): 1.382, 0.459, 0.383